## Conformers (computed, isolated molecules, atoms numbered as in the SMILES, hydrogens last, ±0.004 eV)

### C=C[C@@H](S/C=C\[N+](=O)[O-])c1ccc(Cl)cc1

conformer	shape	energy above the lowest (eV)
1	C1-C2-C3-S4 116°; C2-C3-S4-C5 -59°; C3-S4-C5-C6 -177°; C5-C6-N7-O8 -1°; C2-C3-C10-C11 119°	0.000
2	C1-C2-C3-S4 108°; C2-C3-S4-C5 173°; C3-S4-C5-C6 179°; C5-C6-N7-O8 -180°; C2-C3-C10-C11 -68°	0.024
3	C1-C2-C3-S4 -6°; C2-C3-S4-C5 -68°; C3-S4-C5-C6 179°; C5-C6-N7-O8 0°; C2-C3-C10-C11 -49°	0.035

### CN(CF)C(=O)Cc1ccc(Cl)cc1

conformer	shape	energy above the lowest (eV)
1	C1-N2-C3-F4 -83°; C1-N2-C5-O6 -8°; N2-C5-C7-C8 77°; C5-C7-C8-C9 -135°	0.000
2	C1-N2-C3-F4 -88°; C1-N2-C5-O6 -6°; N2-C5-C7-C8 84°; C5-C7-C8-C9 48°	0.008
3	C1-N2-C3-F4 70°; C1-N2-C5-O6 5°; N2-C5-C7-C8 80°; C5-C7-C8-C9 48°	0.040
4	C1-N2-C3-F4 79°; C1-N2-C5-O6 8°; N2-C5-C7-C8 -177°; C5-C7-C8-C9 90°	0.066
5	C1-N2-C3-F4 90°; C1-N2-C5-O6 9°; N2-C5-C7-C8 111°; C5-C7-C8-C9 79°	0.087

### C=C(C)C[C@@H](Br)c1ccncc1

conformer	shape	energy above the lowest (eV)
1	C1-C2-C4-C5 117°; C2-C4-C5-Br6 179°; C4-C5-C7-C8 123°	0.000
2	C1-C2-C4-C5 -128°; C2-C4-C5-Br6 60°; C4-C5-C7-C8 -62°	0.011
3	C1-C2-C4-C5 -5°; C2-C4-C5-Br6 173°; C4-C5-C7-C8 149°	0.038
4	C1-C2-C4-C5 88°; C2-C4-C5-Br6 -75°; C4-C5-C7-C8 91°	0.080
5	C1-C2-C4-C5 109°; C2-C4-C5-Br6 82°; C4-C5-C7-C8 131°	0.092

### N[C@@H]1CN(C=O)CCO1

conformer	shape	energy above the lowest (eV)
1	H10-N1-C2-C3 -176°; C3-N4-C5-O6 177°	0.000
2	H10-N1-C2-C3 63°; C3-N4-C5-O6 -1°	0.022
3	H10-N1-C2-C3 176°; C3-N4-C5-O6 -178°	0.061
4	H10-N1-C2-C3 171°; C3-N4-C5-O6 -2°	0.096

### CN(C)[C@@H]1CN(CO)C[C@@]2(Br)CSCN[C@@H]12

conformer	shape	energy above the lowest (eV)
1	C1-N2-C4-C5 54°; C5-N6-C7-O8 -61°; N6-C7-O8-H28 -79°; hydrogen bond N15-H···N2 2.19 Å	0.000
2	C1-N2-C4-C5 -164°; C5-N6-C7-O8 -59°; N6-C7-O8-H28 -78°	0.012
3	C1-N2-C4-C5 53°; C5-N6-C7-O8 69°; N6-C7-O8-H28 56°; hydrogen bond N15-H···N2 2.20 Å	0.014
4	C1-N2-C4-C5 -164°; C5-N6-C7-O8 70°; N6-C7-O8-H28 -156°	0.125
5	C1-N2-C4-C5 53°; C5-N6-C7-O8 69°; N6-C7-O8-H28 -155°; hydrogen bond N15-H···N2 2.20 Å	0.132

### CN(C)[C@@H]1CN(CO)C[C@@]2(Br)CSCN[C@H]12

conformer	shape	energy above the lowest (eV)
1	C1-N2-C4-C5 -127°; C5-N6-C7-O8 -169°; N6-C7-O8-H28 50°; N2 on C4 axial; C7 on N6 equatorial; Br11 on C10 axial; C12 on C10 equatorial; N15 on C16 equatorial; C9 on C10 equatorial; Br11 on C10 axial; C4 on C16 equatorial	0.000
2	C1-N2-C4-C5 -126°; C5-N6-C7-O8 -69°; N6-C7-O8-H28 -56°; N2 on C4 axial; C7 on N6 equatorial; Br11 on C10 axial; C12 on C10 equatorial; N15 on C16 equatorial; C9 on C10 equatorial; Br11 on C10 axial; C4 on C16 equatorial	0.005
3	C1-N2-C4-C5 -10°; C5-N6-C7-O8 69°; N6-C7-O8-H28 54°	0.205
4	C1-N2-C4-C5 -9°; C5-N6-C7-O8 -63°; N6-C7-O8-H28 -177°	0.236